Electron affinities of radicals (calculated, isolated molecules, 298.15 K, from a machine-learned potential, ±0.5 kcal/mol):

| radical | anion | electron affinity (kcal/mol) |
| --- | --- | --- |
| C=CC=C([S])C(=O)C(=O)O | C=CC=C([S-])C(=O)C(=O)O | 69.6 |